**Tautomeric equilibria, computed (isolated molecules, 298.15 K, machine-learned potential, ±0.5 kcal/mol)**

tautomer A	tautomer B	ΔH (A to B) (kcal/mol)	ΔG (A to B) (kcal/mol)
OC(O)=CNc1cccc(C2CC2)c1	O=C(O)CNc1cccc(C2CC2)c1	-20.3	-20.6
OC(O)C=Nc1cccc(C2CC2)c1	O=C(O)CNc1cccc(C2CC2)c1	-20.5	-20.6
CC(C)C1CC(=N)C(O)O1	CC(C)C1CC(N)C(=O)O1	-20.8	-20.7
CC(C)C1C=C(N)C(O)O1	CC(C)C1CC(N)C(=O)O1	-19.8	-19.8
CC(C)C1CC(N)=C(O)O1	CC(C)C1CC(N)C(=O)O1	-25.0	-24.3
OCN=C(O)CF	O=C(CF)NCO	-16.7	-16.7
OCNC(O)=CF	O=C(CF)NCO	-28.6	-28.5
NCCNC=[N+]([O-])O	NCCNC[N+](=O)[O-]	-10.9	-10.3
C#Cc1nc2cc([N+](=O)[O-])ccc2[nH]1	C#Cc1nc2ccc([N+](=O)[O-])cc2[nH]1	-0.1	-0.1
COC(=O)c1cccc(C(O)=NCBr)c1	COC(=O)c1cccc(C(=O)NCBr)c1	-11.8	-12.0